Computed bond dissociation enthalpies (gas phase, 298.15 K, some bonds left out, from a machine-learned potential, ±0.5 kcal/mol):

c1nc2c(o1)CC2

| bond | radicals formed | bond dissociation enthalpy (kcal/mol) |
| --- | --- | --- |
| C-H | [CH]1Cc2ncoc21 + [H] (hydrogen atom) | 92.3 |
| C-H | [c]1nc2c(o1)CC2 + [H] (hydrogen atom) | 118.2 |

c1nc2c(o1)CCCO2

| bond | radicals formed | bond dissociation enthalpy (kcal/mol) |
| --- | --- | --- |
| C-H | [CH]1CCOc2ncoc21 + [H] (hydrogen atom) | 84.4 |
| C-H | [CH]1CCc2ocnc2O1 + [H] (hydrogen atom) | 96.7 |
| C-H | [CH]1COc2ncoc2C1 + [H] (hydrogen atom) | 100.4 |
| C-H | [c]1nc2c(o1)CCCO2 + [H] (hydrogen atom) | 118.7 |

c1nc2c(o1)CCCS2

| bond | radicals formed | bond dissociation enthalpy (kcal/mol) |
| --- | --- | --- |
| C-H | [CH]1CCSc2ncoc21 + [H] (hydrogen atom) | 83.4 |
| C-H | [CH]1CCc2ocnc2S1 + [H] (hydrogen atom) | 93.1 |
| C-H | [CH]1CSc2ncoc2C1 + [H] (hydrogen atom) | 98.9 |
| C-H | [c]1nc2c(o1)CCCS2 + [H] (hydrogen atom) | 118.7 |